Calculated effects of one substituent (isolated molecules)

**Length of the C-C bond**

substituent: molecule, length of the C-C bond (Å)
H: Cc1cccc(Cl)c1, 1.502
allyl: C=CCCc1cccc(Cl)c1, 1.503
cyanomethyl: N#CCCc1cccc(Cl)c1, 1.504
fluoromethyl: FCCc1cccc(Cl)c1, 1.504
aminomethyl: NCCc1cccc(Cl)c1, 1.504
chloromethyl: ClCCc1cccc(Cl)c1, 1.505
2-oxopropyl: CC(=O)CCc1cccc(Cl)c1, 1.506
4-chlorophenyl: Clc1ccc(Cc2cccc(Cl)c2)cc1, 1.510
isopropenyl: C=C(C)Cc1cccc(Cl)c1, 1.512

**Length of the C=C bond**

substituent: molecule, length of the C=C bond (Å)
methylsulfonyloxy: C=COS(C)(=O)=O, 1.323
nitrooxy: C=CO[N+](=O)[O-], 1.325
bromo: C=CBr, 1.325
hydroperoxy: C=COO, 1.327
phenoxy: C=COc1ccccc1, 1.327
methylsulfonyl: C=CS(C)(=O)=O, 1.328
azido: C=CN=[N+]=[N-], 1.331
nitroamino: C=CN[N+](=O)[O-], 1.331
methyl: C=CC, 1.332
ethyl: C=CCC, 1.332
hydroxymethyl: C=CCO, 1.332
cyclobutyl: C=CC1CCC1, 1.333
dimethylphosphoryl: C=CP(C)(C)=O, 1.334
methoxy: C=COC, 1.334
amino: C=CN, 1.335
isopropenyl: C=CC(=C)C, 1.338
propynyl: C=CC#CC, 1.338
vinyl: C=CC=C, 1.338
trimethylsilyl: C=C[Si](C)(C)C, 1.339
dimethylamino: C=CN(C)C, 1.341

**Length of the N:N bond**

substituent: molecule, length of the N:N bond (Å)
cyano: CS(=O)(=O)c1cc(C#N)n[nH]1, 1.326
carboxy: CS(=O)(=O)c1cc(C(=O)O)n[nH]1, 1.327
nitro: CS(=O)(=O)c1cc([N+](=O)[O-])n[nH]1, 1.327
trifluoromethyl: CS(=O)(=O)c1cc(C(F)(F)F)n[nH]1, 1.328
methylsulfonyl: CS(=O)(=O)c1cc(S(C)(=O)=O)[nH]n1, 1.328
ethynyl: C#Cc1cc(S(C)(=O)=O)[nH]n1, 1.330
isopropenyl: C=C(C)c1cc(S(C)(=O)=O)[nH]n1, 1.333
H: CS(=O)(=O)c1ccn[nH]1, 1.334
tert-butyl: CC(C)(C)c1cc(S(C)(=O)=O)[nH]n1, 1.334
2-thienyl: CS(=O)(=O)c1cc(-c2cccs2)n[nH]1, 1.334
4-methoxyphenyl: COc1ccc(-c2cc(S(C)(=O)=O)[nH]n2)cc1, 1.334
acetoxy: CC(=O)Oc1cc(S(C)(=O)=O)[nH]n1, 1.336
cyclopropyl: CS(=O)(=O)c1cc(C2CC2)n[nH]1, 1.336
bromo: CS(=O)(=O)c1cc(Br)n[nH]1, 1.337
dimethylamino: CN(C)c1cc(S(C)(=O)=O)[nH]n1, 1.344
amino: CS(=O)(=O)c1cc(N)n[nH]1, 1.344
methoxy: COc1cc(S(C)(=O)=O)[nH]n1, 1.345